# Bonds broken and formed (computed, isolated molecules, 298.15 K, bond dissociation enthalpies in kJ/mol, ±2 kJ/mol)

CC(C)(C)c1cnccc1F + [H][H] → Fc1ccncc1 + CC(C)C
Broken: C-C in CC(C)(C)c1cnccc1F 422.8, H-H in [H][H] 435.4
Formed: C-H in Fc1ccncc1 484.3, C-H in CC(C)C 404.9
ΔH = 858.2 - 889.2 = -31.0 kJ/mol

CC(=O)NC1CN([N+](=O)[O-])CCO1 + Cl → CC(=O)NC1(Cl)CN([N+](=O)[O-])CCO1 + [H][H]
Broken: C-H in CC(=O)NC1CN([N+](=O)[O-])CCO1 397.0, Cl-H in Cl 431.1
Formed: C-Cl in CC(=O)NC1(Cl)CN([N+](=O)[O-])CCO1 334.9, H-H in [H][H] 435.4
ΔH = 828.1 - 770.3 = 57.8 kJ/mol